Conformers of NC(=O)C1=CCC[C@@H]1c1ccc([N+](=O)[O-])cc1, calculated (gas phase, atoms numbered as in the SMILES, hydrogens last, ±0.1 kcal/mol)

conformer: shape | ΔE (kcal/mol)
1: H18-N1-C2-O3 -162°; N1-C2-C4-C5 20°; C7-C8-C9-C10 -35°; C11-C12-N13-O14 179° | 0.00
2: H18-N1-C2-O3 162°; N1-C2-C4-C5 170°; C7-C8-C9-C10 106°; C11-C12-N13-O14 -179° | 0.06
3: H18-N1-C2-O3 -162°; N1-C2-C4-C5 30°; C7-C8-C9-C10 116°; C11-C12-N13-O14 180° | 0.11
4: H18-N1-C2-O3 164°; N1-C2-C4-C5 -168°; C7-C8-C9-C10 106°; C11-C12-N13-O14 179° | 0.11